Conformers, computed (gas phase, atoms numbered as in the SMILES, hydrogens last, machine-learned potential, ±0.4 kJ/mol):

**CC(C)c1cccc(C(N)=O)n1**

conformer  shape                                                     relative energy (kJ/mol)
1          C1-C2-C4-C5 -118°; C7-C8-C9-N10 -180°; C8-C9-N10-H23 -1°  0.00
2          C1-C2-C4-C5 62°; C7-C8-C9-N10 180°; C8-C9-N10-H23 179°    2.88

**CC(C)c1cccc(C=O)n1**

conformer  shape                                 relative energy (kJ/mol)
1          C1-C2-C4-C5 118°; C7-C8-C9-O10 0°     0.00
2          C1-C2-C4-C5 -62°; C7-C8-C9-O10 0°     3.18
3          C1-C2-C4-C5 119°; C7-C8-C9-O10 -180°  16.34
4          C1-C2-C4-C5 -62°; C7-C8-C9-O10 -180°  20.12

**CC(C)c1cccc(CN)n1**

conformer  shape                                                     relative energy (kJ/mol)
1          C1-C2-C4-C5 123°; C7-C8-C9-N10 -128°; C8-C9-N10-H24 -53°  0.00
2          C1-C2-C4-C5 123°; C7-C8-C9-N10 133°; C8-C9-N10-H24 51°    0.08
3          C1-C2-C4-C5 66°; C7-C8-C9-N10 128°; C8-C9-N10-H24 53°     3.44
4          C1-C2-C4-C5 61°; C7-C8-C9-N10 -129°; C8-C9-N10-H24 -52°   6.15
5          C1-C2-C4-C5 68°; C7-C8-C9-N10 78°; C8-C9-N10-H24 178°     8.97

**CC(C)c1cccc(Cc2ccccc2)n1**

conformer  shape                                                    relative energy (kJ/mol)
1          C1-C2-C4-C5 -117°; C7-C8-C9-C10 92°; C8-C9-C10-C11 71°   0.00
2          C1-C2-C4-C5 -114°; C7-C8-C9-C10 100°; C8-C9-C10-C11 74°  0.16
3          C1-C2-C4-C5 121°; C7-C8-C9-C10 67°; C8-C9-C10-C11 64°    1.08

**CC(C)c1cccc(N(C)C)n1**

conformer  shape                                  relative energy (kJ/mol)
1          C1-C2-C4-C5 123°; C7-C8-N9-C10 16°     0.00
2          C1-C2-C4-C5 -108°; C7-C8-N9-C10 -164°  3.10
3          C1-C2-C4-C5 -61°; C7-C8-N9-C10 15°     4.46

**CC(C)c1cccc(O)n1**

conformer  shape                                 relative energy (kJ/mol)
1          C1-C2-C4-C5 118°; C7-C8-O9-H21 180°   0.00
2          C1-C2-C4-C5 -62°; C7-C8-O9-H21 -180°  4.17
3          C1-C2-C4-C5 118°; C7-C8-O9-H21 0°     19.73
4          C1-C2-C4-C5 -62°; C7-C8-O9-H21 0°     24.48